Calculated electron affinities of radicals (isolated molecules, 298.15 K, machine-learned potential, ±0.4 kcal/mol):

radical	anion	electron affinity (kcal/mol)
C[N+]([O-])=CC[NH]	C[N+]([O-])=CC[NH-]	27.5
[CH2]S(=O)(=O)C=[N+](C)[O-]	[CH2-]S(=O)(=O)C=[N+](C)[O-]	63.3
[CH2]S(=O)C=[N+](C)[O-]	[CH2-]S(=O)C=[N+](C)[O-]	51.3